# Enthalpies of homolysis, calculated (gas phase, 298.15 K, machine-learned potential, ±0.5 kcal/mol)

## C#Cc1c[nH]c(N)n1

bond	radicals formed	enthalpy of homolysis (kcal/mol)
C-C	[C]#C + Nc1n[c]c[nH]1	144.8
C-H	[C]#Cc1c[nH]c(N)n1 + hydrogen atom, [H]	126.0
C-H	C#Cc1[c][nH]c(N)n1 + hydrogen atom, [H]	120.7
C-N	C#Cc1c[nH][c]n1 + amino radical, [NH2]	110.5
N-H	C#Cc1c[nH]c([NH])n1 + hydrogen atom, [H]	84.8
N-H	C#CC1=C[N]C(N)=N1 + hydrogen atom, [H]	78.7

## CCCOC=O

bond	radicals formed	enthalpy of homolysis (kcal/mol)
C-H	[CH2]CCOC=O + hydrogen atom, [H]	101.9
C-O	CCC[O] + formyl radical, [CH]=O	100.0
C-H	C[CH]COC=O + hydrogen atom, [H]	99.4
C-H	CCCO[C]=O + hydrogen atom, [H]	98.8
C-H	CC[CH]OC=O + hydrogen atom, [H]	98.3
C-O	[CH2]CC + [O]C=O	92.3
C-C	methyl radical, [CH3] + [CH2]COC=O	90.8
C-C	ethyl radical, [CH2]C + [CH2]OC=O	89.5

## CC(=O)OCS(=O)(=O)NCCO

bond	radicals formed	enthalpy of homolysis (kcal/mol)
O-H	CC(=O)OCS(=O)(=O)NCC[O] + hydrogen atom, [H]	105.1
N-H	CC(=O)OCS(=O)(=O)[N]CCO + hydrogen atom, [H]	101.7
C-H	CC(=O)O[CH]S(=O)(=O)NCCO + hydrogen atom, [H]	99.3
C-O	acetyl radical, C[C]=O + [O]CS(=O)(=O)NCCO	98.6
C-H	[CH2]C(=O)OCS(=O)(=O)NCCO + hydrogen atom, [H]	98.3
C-C	methyl radical, [CH3] + O=[C]OCS(=O)(=O)NCCO	96.7
C-H	CC(=O)OCS(=O)(=O)N[CH]CO + hydrogen atom, [H]	95.8
C-O	[CH2]CNS(=O)(=O)COC(C)=O + hydroxyl radical, [OH]	95.7
C-N	CC(=O)OCS([NH])(=O)=O + [CH2]CO	92.5
C-H	CC(=O)OCS(=O)(=O)NC[CH]O + hydrogen atom, [H]	92.3
C-O	CC([O])=O + [CH2]S(=O)(=O)NCCO	87.0
C-C	[CH2]NS(=O)(=O)COC(C)=O + [CH2]O	82.9
N-S	CC(=O)OC[S](=O)=O + [NH]CCO	74.3
C-S	[CH2]OC(C)=O + O=[S](=O)NCCO	69.6

## COCN(C)C(=O)C[N+](=O)[O-]

bond	radicals formed	enthalpy of homolysis (kcal/mol)
C-H	COCN(C)C(=O)[CH][N+](=O)[O-] + hydrogen atom, [H]	97.4
C-H	[CH2]OCN(C)C(=O)C[N+](=O)[O-] + hydrogen atom, [H]	97.3
C-H	CO[CH]N(C)C(=O)C[N+](=O)[O-] + hydrogen atom, [H]	94.4
C-H	[CH2]N(COC)C(=O)C[N+](=O)[O-] + hydrogen atom, [H]	94.0
C-N	C[N]COC + O=[C]C[N+](=O)[O-]	93.3
C-N	[CH2]OC + C[N]C(=O)C[N+](=O)[O-]	90.9
C-N	COC[N]C(=O)C[N+](=O)[O-] + methyl radical, [CH3]	90.5
C-O	methyl radical, [CH3] + CN(C[O])C(=O)C[N+](=O)[O-]	85.3
C-O	methoxy radical, C[O] + [CH2]N(C)C(=O)C[N+](=O)[O-]	82.1
C-C	COCN(C)[C]=O + [CH2][N+](=O)[O-]	81.0
C-N	[CH2]C(=O)N(C)COC + O=[N+][O-]	53.5

## C=CC1CCCC1F

bond	radicals formed	enthalpy of homolysis (kcal/mol)
C-F	C=CC1[CH]CCC1 + fluorine atom, [F]	112.5
C-H	[CH]=CC1CCCC1F + hydrogen atom, [H]	111.1
C-H	C=[C]C1CCCC1F + hydrogen atom, [H]	107.8
C-H	C=CC1CCC[C]1F + hydrogen atom, [H]	99.3
C-C	vinyl radical, [CH]=C + FC1[CH]CCC1	97.7
C-H	C=CC1CC[CH]C1F + hydrogen atom, [H]	97.5
C-H	C=CC1[CH]CCC1F + hydrogen atom, [H]	97.3
C-H	C=CC1C[CH]CC1F + hydrogen atom, [H]	96.8
C-H	C=C[C]1CCCC1F + hydrogen atom, [H]	82.4

## N#CC1CN(C#N)CCO1

bond	radicals formed	enthalpy of homolysis (kcal/mol)
C-C	[C]#N + N#CN1C[CH]OCC1	113.2
C-N	N#CC1C[N]CCO1 + [C]#N	108.6
C-H	N#CC1CN(C#N)C[CH]O1 + hydrogen atom, [H]	98.9
C-H	N#CC1CN(C#N)[CH]CO1 + hydrogen atom, [H]	96.2
C-H	N#CC1[CH]N(C#N)CCO1 + hydrogen atom, [H]	95.7
C-H	N#C[C]1CN(C#N)CCO1 + hydrogen atom, [H]	89.8

## CC(=O)OC(CN)Cc1ccc(N)cc1

bond	radicals formed	enthalpy of homolysis (kcal/mol)
C-H	CC(=O)OC(CN)Cc1c[c]c(N)cc1 + hydrogen atom, [H]	113.2
C-H	CC(=O)OC(CN)Cc1[c]cc(N)cc1 + hydrogen atom, [H]	112.5
C-C	[CH2]C(CN)OC(C)=O + Nc1cc[c]cc1	105.5
C-N	CC(=O)OC(CN)Cc1cc[c]cc1 + amino radical, [NH2]	103.3
N-H	CC(=O)OC(C[NH])Cc1ccc(N)cc1 + hydrogen atom, [H]	100.3
C-H	CC(=O)O[C](CN)Cc1ccc(N)cc1 + hydrogen atom, [H]	100.2
C-O	acetyl radical, C[C]=O + NCC([O])Cc1ccc(N)cc1	99.6
C-H	[CH2]C(=O)OC(CN)Cc1ccc(N)cc1 + hydrogen atom, [H]	98.8
C-C	methyl radical, [CH3] + NCC(Cc1ccc(N)cc1)O[C]=O	93.3
C-O	CC([O])=O + NC[CH]Cc1ccc(N)cc1	91.4
C-H	CC(=O)OC([CH]N)Cc1ccc(N)cc1 + hydrogen atom, [H]	90.8
N-H	CC(=O)OC(CN)Cc1ccc([NH])cc1 + hydrogen atom, [H]	89.9
C-H	CC(=O)OC([CH]c1ccc(N)cc1)CN + hydrogen atom, [H]	88.3
C-N	[CH2]C(Cc1ccc(N)cc1)OC(C)=O + amino radical, [NH2]	86.9
C-C	CC(=O)O[CH]Cc1ccc(N)cc1 + [CH2]N	83.3
C-C	CC(=O)O[CH]CN + [CH2]c1ccc(N)cc1	78.4

## O=C1C=C(c2ccc(C(F)(F)F)cc2)C(=O)O1

bond	radicals formed	enthalpy of homolysis (kcal/mol)
C-C	O=C1[C]=CC(=O)O1 + FC(F)(F)c1cc[c]cc1	125.6
C-H	O=C1[C]=C(c2ccc(C(F)(F)F)cc2)C(=O)O1 + hydrogen atom, [H]	118.5
C-F	O=C1C=C(c2ccc([C](F)F)cc2)C(=O)O1 + fluorine atom, [F]	115.5
C-H	O=C1C=C(c2c[c]c(C(F)(F)F)cc2)C(=O)O1 + hydrogen atom, [H]	114.6
C-H	O=C1C=C(c2[c]cc(C(F)(F)F)cc2)C(=O)O1 + hydrogen atom, [H]	113.1
C-C	O=C1C=C(c2cc[c]cc2)C(=O)O1 + F[C](F)F	109.5